# Spider of single atoms of H and O, H18O20, computed

Start (Å):
O (1.20, -0.03, -0.00); O (-0.39, 1.06, 0.07); H (-0.97, 0.52, -0.08); O (-0.93, -0.36, -0.02); H (-0.22, -1.13, -0.03); O (0.58, -0.91, -0.06); H (2.04, 0.92, 0.57); O (2.84, 1.25, 0.90); H (3.45, 1.54, 0.13); O (4.09, 1.80, -0.79); H (0.92, 1.97, 0.47); O (1.14, 2.69, 1.00); H (1.44, 3.43, 0.02); O (1.68, 4.05, -0.74); H (-0.86, 1.88, 0.46); O (-1.21, 2.60, 0.92); H (-1.47, 3.54, 0.12); O (-1.74, 4.10, -0.75); H (-2.05, 0.78, 0.45); O (-2.83, 1.21, 0.88); H (-3.52, 1.33, 0.12); O (-4.13, 1.65, -0.59); H (-2.01, -0.83, 0.40); O (-2.83, -1.11, 0.83); H (-3.50, -1.46, 0.04); O (-4.11, -1.75, -0.78); H (-0.84, -1.86, 0.59); O (-1.13, -2.83, 0.88); H (-1.47, -3.54, 0.06); O (-1.57, -4.10, -0.70); H (0.86, -1.83, 0.66); O (1.11, -2.88, 0.85); H (1.45, -3.44, 0.07); O (1.72, -4.19, -0.76); H (1.96, -0.76, 0.56); O (2.88, -1.13, 0.92); H (3.57, -1.46, 0.10); O (4.12, -1.73, -0.70)

Relaxed: H2O2, 6 H2O, 2 HO2, O2, 2 HO and 4 O
Energy released: 4842 kJ/mol, ±2%

Relaxed positions (Å):
O 3.39 0.00 -2.25
O 0.72 0.66 -0.37
H 0.51 0.21 -1.20
O -0.74 -1.34 -1.76
H -0.26 -2.06 -1.26
O 2.51 -0.76 -2.57
H 1.83 2.08 -0.22
O 2.37 2.85 0.02
H 2.61 3.27 -0.81
O 3.37 4.36 -2.55
H 1.45 3.67 1.21
O 0.80 4.03 1.86
H -0.41 4.88 1.20
O -1.24 5.14 0.69
H -0.15 0.87 0.03
O 0.23 2.81 2.39
H -0.51 2.65 1.79
O -1.70 3.97 0.28
H -2.19 0.29 0.80
O -1.72 1.14 0.77
H -2.32 1.74 0.32
O -3.73 2.87 -0.88
H -2.25 -1.51 -0.62
O -2.72 -1.50 0.23
H -3.63 -1.74 0.02
O -5.58 -2.51 -0.46
H -1.79 -2.68 1.31
O -1.35 -3.29 1.95
H -1.16 -4.94 1.51
O -0.95 -5.87 1.23
H 1.10 -2.55 0.44
O 0.35 -2.97 -0.03
H 0.41 -3.93 0.06
O 0.03 -5.74 0.34
H 1.77 -0.51 0.74
O 2.16 -1.32 1.11
H 3.10 -1.25 0.95
O 4.94 -1.99 -0.24

Heated to 2200 K, 1.5 ps at each temperature: H2O2, 6 H2O, 3 HO2, 2 O2, HO and O